Conformers (computed, isolated molecules, atoms numbered as in the SMILES, hydrogens last, ±0.4 kJ/mol)

CC(C)[C@H]1CCC[C@H]1C1CC1

conformer: shape | ΔE (kJ/mol)
- 1: C1-C2-C4-C5 53°; C7-C8-C9-C10 -147° | 0.00
- 2: C1-C2-C4-C5 60°; C7-C8-C9-C10 -48° | 3.83
- 3: C1-C2-C4-C5 68°; C7-C8-C9-C10 -89° | 7.95
- 4: C1-C2-C4-C5 -41°; C7-C8-C9-C10 -153° | 10.90
- 5: C1-C2-C4-C5 178°; C7-C8-C9-C10 -143° | 12.36

CCNC(=O)c1ncc(S(C)(=O)=O)[nH]1

- 1: C1-C2-N3-C4 88°; C2-N3-C4-O5 4°; N3-C4-C6-N7 2°; C8-C9-S10-C11 -85° | 0.00
- 2: C1-C2-N3-C4 -82°; C2-N3-C4-O5 -2°; N3-C4-C6-N7 -2°; C8-C9-S10-C11 -85° | 0.05
- 3: C1-C2-N3-C4 83°; C2-N3-C4-O5 -174°; N3-C4-C6-N7 -2°; C8-C9-S10-C11 88° | 20.59
- 4: C1-C2-N3-C4 84°; C2-N3-C4-O5 -177°; N3-C4-C6-N7 -3°; C8-C9-S10-C11 -87° | 20.64

ON1CCN(C2CC2)CC1

- 1: H11-O1-N2-C3 122°; C4-N5-C6-C7 153°; O1 on N2 equatorial; C6 on N5 equatorial | 0.00
- 2: H11-O1-N2-C3 -121°; C4-N5-C6-C7 84°; O1 on N2 axial; C6 on N5 equatorial | 5.26
- 3: H11-O1-N2-C3 -60°; C4-N5-C6-C7 84°; O1 on N2 equatorial; C6 on N5 equatorial | 8.19
- 4: H11-O1-N2-C3 122°; C4-N5-C6-C7 23°; O1 on N2 equatorial; C6 on N5 equatorial | 17.82

C=C[C@H]1C[C@H]2C[C@H]2[C@@H](N(C)c2ncncn2)O1

- 1: C1-C2-C3-C4 -125°; C7-C8-N9-C10 70°; C8-N9-C11-N12 175° | 0.00
- 2: C1-C2-C3-C4 112°; C7-C8-N9-C10 67°; C8-N9-C11-N12 -3° | 1.46
- 3: C1-C2-C3-C4 112°; C7-C8-N9-C10 75°; C8-N9-C11-N12 -5° | 1.54
- 4: C1-C2-C3-C4 111°; C7-C8-N9-C10 61°; C8-N9-C11-N12 10° | 2.64
- 5: C1-C2-C3-C4 14°; C7-C8-N9-C10 75°; C8-N9-C11-N12 174° | 2.73

NC/C=C/CP(=O)(O)O

- 1: H10-N1-C2-C3 67°; N1-C2-C3-C4 -122°; C3-C4-C5-P6 113°; C4-C5-P6-O7 54°; C5-P6-O8-H18 -164° | 0.00
- 2: H10-N1-C2-C3 -63°; N1-C2-C3-C4 -117°; C3-C4-C5-P6 -114°; C4-C5-P6-O7 -53°; C5-P6-O8-H18 -116° | 1.15
- 3: H10-N1-C2-C3 64°; N1-C2-C3-C4 116°; C3-C4-C5-P6 107°; C4-C5-P6-O7 -63°; C5-P6-O8-H18 -140° | 1.47
- 4: H10-N1-C2-C3 177°; N1-C2-C3-C4 -4°; C3-C4-C5-P6 -109°; C4-C5-P6-O7 -54°; C5-P6-O8-H18 -112° | 1.50
- 5: H10-N1-C2-C3 -59°; N1-C2-C3-C4 0°; C3-C4-C5-P6 -115°; C4-C5-P6-O7 -176°; C5-P6-O8-H18 -140° | 2.52

C=CC[C@H]1C(=O)OC[C@H]1c1ccc(C#N)cc1

- 1: C1-C2-C3-C4 122°; C2-C3-C4-C5 169°; C8-C9-C10-C11 44° | 0.00
- 2: C1-C2-C3-C4 -5°; C2-C3-C4-C5 169°; C8-C9-C10-C11 -144° | 1.55
- 3: C1-C2-C3-C4 -114°; C2-C3-C4-C5 174°; C8-C9-C10-C11 -133° | 3.51
- 4: C1-C2-C3-C4 119°; C2-C3-C4-C5 71°; C8-C9-C10-C11 38° | 4.96
- 5: C1-C2-C3-C4 -132°; C2-C3-C4-C5 -51°; C8-C9-C10-C11 -147° | 7.35